# Bond strengths (computed, isolated molecules, 298.15 K, ±0.02 eV)

## CC1(C(F)(F)F)OCCO1

| bond | radicals formed | bond dissociation enthalpy (eV) |
| --- | --- | --- |
| C-C | [CH3] + FC(F)(F)[C]1OCCO1 | 3.915 |
| C-C | C[C]1OCCO1 + F[C](F)F | 4.027 |
| C-F | CC1([C](F)F)OCCO1 + [F] | 5.514 |
| C-H | [CH2]C1(C(F)(F)F)OCCO1 + [H] | 4.548 |
| C-H | CC1(C(F)(F)F)O[CH]CO1 + [H] | 4.164 |

## CC1(C(F)F)OCCO1

| bond | radicals formed | bond dissociation enthalpy (eV) |
| --- | --- | --- |
| C-C | [CH3] + FC(F)[C]1OCCO1 | 3.871 |
| C-C | C[C]1OCCO1 + F[CH]F | 3.847 |
| C-F | CC1([CH]F)OCCO1 + [F] | 5.240 |
| C-H | [CH2]C1(C(F)F)OCCO1 + [H] | 4.538 |
| C-H | CC1([C](F)F)OCCO1 + [H] | 4.427 |
| C-H | CC1(C(F)F)O[CH]CO1 + [H] | 4.167 |

## CC1(C2CO2)OCCO1

| bond | radicals formed | bond dissociation enthalpy (eV) |
| --- | --- | --- |
| C-C | [CH3] + C1CO[C](C2CO2)O1 | 3.773 |
| C-C | C[C]1OCCO1 + [CH]1CO1 | 3.991 |
| C-H | [CH2]C1(C2CO2)OCCO1 + [H] | 4.514 |
| C-H | CC1([C]2CO2)OCCO1 + [H] | 4.496 |
| C-H | CC1(C2[CH]O2)OCCO1 + [H] | 4.529 |
| C-H | CC1(C2CO2)O[CH]CO1 + [H] | 4.185 |

## CC1(CC(=O)O)OCCO1

| bond | radicals formed | bond dissociation enthalpy (eV) |
| --- | --- | --- |
| C-C | [CH3] + O=C(O)C[C]1OCCO1 | 3.720 |
| C-C | C[C]1OCCO1 + [CH2]C(=O)O | 3.507 |
| C-C | [CH2]C1(C)OCCO1 + O=[C]O | 4.049 |
| C-O | CC1(C[C]=O)OCCO1 + [OH] | 4.695 |
| C-H | [CH2]C1(CC(=O)O)OCCO1 + [H] | 4.507 |
| C-H | CC1([CH]C(=O)O)OCCO1 + [H] | 4.207 |
| O-H | CC1(CC([O])=O)OCCO1 + [H] | 4.716 |
| C-H | CC1(CC(=O)O)O[CH]CO1 + [H] | 4.124 |

## CC1(CF)OCCO1

| bond | radicals formed | bond dissociation enthalpy (eV) |
| --- | --- | --- |
| C-C | [CH3] + FC[C]1OCCO1 | 3.760 |
| C-C | C[C]1OCCO1 + [CH2]F | 3.772 |
| C-F | [CH2]C1(C)OCCO1 + [F] | 4.927 |
| C-H | [CH2]C1(CF)OCCO1 + [H] | 4.511 |
| C-H | CC1([CH]F)OCCO1 + [H] | 4.384 |
| C-H | CC1(CF)O[CH]CO1 + [H] | 4.154 |

## CC1(Cc2ccccc2)OCCO1

| bond | radicals formed | bond dissociation enthalpy (eV) |
| --- | --- | --- |
| C-C | [CH3] + c1ccc(C[C]2OCCO2)cc1 | 3.808 |
| C-C | C[C]1OCCO1 + [CH2]c1ccccc1 | 3.280 |
| C-C | [CH2]C1(C)OCCO1 + [c]1ccccc1 | 4.618 |
| C-H | [CH2]C1(Cc2ccccc2)OCCO1 + [H] | 4.506 |
| C-H | CC1([CH]c2ccccc2)OCCO1 + [H] | 3.968 |
| C-H | CC1(Cc2[c]cccc2)OCCO1 + [H] | 4.897 |
| C-H | CC1(Cc2c[c]ccc2)OCCO1 + [H] | 4.876 |
| C-H | CC1(Cc2cc[c]cc2)OCCO1 + [H] | 4.888 |
| C-H | CC1(Cc2ccccc2)O[CH]CO1 + [H] | 4.134 |

## CC1(Cl)OCCO1

| bond | radicals formed | bond dissociation enthalpy (eV) |
| --- | --- | --- |
| C-C | [CH3] + Cl[C]1OCCO1 | 4.039 |
| C-Cl | C[C]1OCCO1 + [Cl] | 3.699 |
| C-H | [CH2]C1(Cl)OCCO1 + [H] | 4.496 |
| C-H | CC1(Cl)O[CH]CO1 + [H] | 4.202 |

## CC1(F)OCCO1

| bond | radicals formed | bond dissociation enthalpy (eV) |
| --- | --- | --- |
| C-C | [CH3] + F[C]1OCCO1 | 4.242 |
| C-F | C[C]1OCCO1 + [F] | 5.320 |
| C-H | [CH2]C1(F)OCCO1 + [H] | 4.569 |
| C-H | CC1(F)O[CH]CO1 + [H] | 4.185 |